Calculated bonds broken and formed (gas phase, 298.15 K, bond dissociation enthalpies in kcal/mol, from a machine-learned potential, ±0.5 kcal/mol)

C=CCN=CCC(C)(C)C + ClCl -> C=CC(Cl)N=CCC(C)(C)C + Cl
Broken: C-H in C=CCN=CCC(C)(C)C 78.5, Cl-Cl in ClCl 57.8
Formed: C-Cl in C=CC(Cl)N=CCC(C)(C)C 63.3, H-Cl in Cl 103.0
ΔH = 136.3 - 166.3 = -30.0 kcal/mol